# Calculated geometry and vibrations (isolated molecules, Å, at the energy minimum)

## CC(=O)O/C=C(\O)CB(O)O, C5H9BO5

20
CC(=O)O/C=C(\O)CB(O)O C5H9BO5
H 1.933 -2.431 2.727
O 1.611 0.700 2.658
C -0.128 0.890 -2.074
H 0.414 -1.978 3.491
C 1.415 -1.628 3.245
H -3.067 1.777 -3.450
H 0.008 -1.912 -0.529
H 0.374 1.836 -1.858
H 0.962 1.244 0.513
C 0.158 -0.074 -0.980
O 0.813 -0.768 1.145
B -1.673 1.188 -2.248
H -2.138 0.823 -0.398
O -2.556 1.112 -1.212
O -2.127 1.584 -3.466
C 0.651 0.259 0.216
H 0.290 0.516 -3.010
H 1.942 -1.360 4.154
C 1.313 -0.423 2.362
O -0.195 -1.354 -1.287

Vibrational wavenumbers, cm⁻¹: 21, 41, 44, 61, 74, 127, 137, 270, 290, 308, 354, 430, 460, 484, 500, 566, 584, 605, 630, 647, 689, 756, 799, 870, 904, 972, 1008, 1031, 1046, 1070, 1114, 1157, 1191, 1235, 1269, 1344, 1378, 1398, 1412, 1449, 1454, 1481, 1489, 1753, 1818, 3050, 3067, 3104, 3142, 3184, 3274, 3795, 3845, 3853
Zero-point energy: 401 kJ/mol
Entropy at 298.15 K (vibrations below 60 cm^-1 counted as 60): 469.7 J/(mol K)
Rotational constants (GHz): 2.726, 0.439, 0.422

## S=C(CCCl)c1ccco1, C7H7ClOS

17
S=C(CCCl)c1ccco1 C7H7ClOS
H 1.970 -0.325 -0.422
C -1.572 0.204 2.377
Cl 2.537 1.453 -2.614
H 0.571 1.530 -1.342
H -2.433 -1.376 1.027
H 1.705 -1.252 -1.914
C 1.010 0.776 -1.988
C -1.652 -0.678 1.269
H -2.283 0.325 3.174
C -0.518 -0.479 0.526
S -0.880 -2.205 -1.498
C -0.399 0.881 2.235
C -0.030 -1.060 -0.699
C 1.273 -0.521 -1.236
H 0.085 1.641 2.820
O 0.255 0.484 1.124
H 0.363 0.602 -2.842

Vibrational wavenumbers, cm⁻¹: 45, 59, 85, 126, 183, 218, 262, 331, 433, 544, 601, 617, 685, 771, 774, 801, 854, 891, 898, 909, 966, 1029, 1048, 1068, 1109, 1167, 1179, 1218, 1260, 1279, 1302, 1352, 1364, 1427, 1483, 1496, 1499, 1598, 3075, 3095, 3138, 3163, 3264, 3276, 3289
Zero-point energy: 330 kJ/mol
Entropy at 298.15 K (vibrations below 60 cm^-1 counted as 60): 418.5 J/(mol K)
Rotational constants (GHz): 1.352, 0.612, 0.437

## CC(=O)NCc1ccc(OCc2nnno2)cc1, C11H12N4O3

30
CC(=O)NCc1ccc(OCc2nnno2)cc1 C11H12N4O3
C 0.887 -1.753 0.027
H 1.169 0.916 -2.039
H -2.328 -0.772 -0.253
H 2.012 -4.331 1.649
N -0.242 -2.534 4.532
C -0.486 -1.750 0.225
N -1.288 2.585 -1.347
C 0.709 0.170 -1.404
C -0.358 3.422 -1.881
C 1.487 -0.790 -0.786
C -1.256 -0.770 -0.407
H 0.831 4.780 -0.765
O 0.285 3.135 -2.876
O 1.752 -2.667 0.579
H -2.573 1.017 -1.778
H -1.687 2.821 -0.457
H 0.368 -4.160 1.014
H -0.894 4.892 -0.363
C -0.179 4.739 -1.168
N 0.794 -1.842 4.552
C -1.516 1.255 -1.885
H -0.279 5.538 -1.898
N -0.323 -3.315 3.397
H 2.558 -0.819 -0.922
H -1.281 1.311 -2.946
C 1.210 -3.624 1.450
O 1.522 -2.141 3.362
C 0.762 -3.030 2.748
C -0.680 0.193 -1.220
H -0.976 -2.476 0.856

Vibrational wavenumbers, cm⁻¹: 12, 27, 38, 42, 56, 63, 71, 115, 169, 187, 226, 258, 310, 352, 361, 372, 423, 437, 458, 501, 541, 584, 617, 643, 653, 662, 678, 696, 724, 769, 790, 828, 842, 856, 864, 952, 969, 996, 1002, 1030, 1032, 1040, 1050, 1060, 1079, 1107, 1112, 1135, 1203, 1238, 1250, 1261, 1287, 1303, 1340, 1360, 1390, 1393, 1399, 1408, 1437, 1457, 1478, 1480, 1495, 1501, 1551, 1554, 1590, 1635, 1664, 1742, 3058, 3068, 3068, 3126, 3127, 3142, 3150, 3174, 3189, 3209, 3212, 3654
Zero-point energy: 606 kJ/mol
Entropy at 298.15 K (vibrations below 60 cm^-1 counted as 60): 554.0 J/(mol K)
Rotational constants (GHz): 0.872, 0.180, 0.169

## CCN(C)[C@@]1(OC)CCNCN1, C8H19N3O

31
CCN(C)[C@@]1(OC)CCNCN1 C8H19N3O
H -2.147 0.585 -0.427
H 0.694 1.619 -2.550
C 1.874 -0.931 1.748
C -0.722 1.292 1.919
H -1.150 -1.800 -0.371
H -1.669 -0.035 -2.005
H 0.239 1.442 2.419
H 0.472 -1.842 -1.080
H 1.240 -0.773 2.627
H 0.600 -0.146 -2.592
N 1.510 -0.041 0.642
H -2.969 2.085 -2.169
C 0.799 0.721 -1.945
C -1.508 0.780 -1.284
C -0.090 -1.649 -0.165
H -1.730 2.924 -1.227
C -1.909 2.102 -1.919
H 2.385 -2.504 0.612
H -1.507 1.304 2.670
H 1.699 0.930 0.860
H 0.323 -3.631 0.603
N -0.122 0.794 -0.818
C 0.381 -2.596 0.938
C 0.135 -0.190 0.233
O -0.795 0.026 1.294
H -0.271 -2.492 1.805
H -0.877 2.103 1.207
H 2.906 -0.718 2.021
N 1.747 -2.320 1.378
H -1.358 2.302 -2.835
H 1.821 0.660 -1.590

Vibrational wavenumbers, cm⁻¹: 55, 70, 84, 125, 164, 181, 192, 202, 247, 300, 317, 331, 346, 370, 421, 436, 481, 517, 575, 594, 642, 719, 787, 813, 835, 869, 888, 940, 970, 1001, 1015, 1045, 1063, 1091, 1100, 1119, 1126, 1159, 1173, 1175, 1184, 1208, 1240, 1246, 1252, 1271, 1304, 1345, 1354, 1366, 1383, 1398, 1409, 1419, 1451, 1467, 1469, 1477, 1496, 1496, 1499, 1502, 1505, 1514, 1514, 1521, 1522, 1527, 2951, 2958, 3004, 3015, 3044, 3052, 3056, 3085, 3099, 3101, 3102, 3111, 3113, 3120, 3132, 3139, 3170, 3500, 3522
Zero-point energy: 743 kJ/mol
Entropy at 298.15 K (vibrations below 60 cm^-1 counted as 60): 466.9 J/(mol K)
Rotational constants (GHz): 1.590, 0.669, 0.613

## COC(=O)[C@@]12CCCCC[C@@H]1NCC2, C11H19NO2

33
COC(=O)[C@@]12CCCCC[C@@H]1NCC2 C11H19NO2
H 1.447 2.605 -2.109
C 0.917 1.931 -0.152
C -1.151 0.304 -1.924
H 0.036 1.458 1.742
C 1.030 -0.879 0.640
C -1.041 -0.702 -0.791
C -0.347 -0.244 0.523
H -1.649 -2.752 0.809
N -2.380 -1.109 -0.347
C 2.912 -1.118 2.004
H 0.967 0.135 -2.312
H -0.235 2.871 -1.699
C -1.279 -0.791 1.639
H -1.147 1.742 0.481
C -2.170 -1.791 0.923
H -3.113 -1.966 1.436
H 1.150 2.901 0.291
O 1.585 -0.611 1.837
H 0.104 1.151 -3.448
H -1.891 0.030 2.013
C 0.182 0.891 -2.391
C 0.582 2.147 -1.624
H 3.205 -0.841 3.010
H 1.836 1.341 -0.076
C -0.180 1.277 0.688
H -0.470 -1.561 -1.161
H -1.834 1.104 -1.630
H -1.633 -0.215 -2.757
H 3.581 -0.671 1.272
H 2.926 -2.198 1.881
H -2.819 -1.706 -1.036
O 1.602 -1.521 -0.205
H -0.724 -1.212 2.474

Vibrational wavenumbers, cm⁻¹: 45, 51, 104, 140, 158, 163, 220, 227, 238, 284, 319, 331, 350, 384, 399, 443, 492, 512, 540, 584, 653, 742, 778, 811, 843, 863, 868, 873, 917, 924, 967, 989, 1006, 1023, 1036, 1053, 1073, 1091, 1105, 1128, 1133, 1158, 1183, 1185, 1206, 1214, 1225, 1232, 1246, 1258, 1289, 1303, 1315, 1342, 1346, 1355, 1377, 1386, 1396, 1404, 1410, 1418, 1453, 1476, 1484, 1490, 1495, 1496, 1497, 1505, 1509, 1510, 1524, 1779, 2958, 2998, 3014, 3019, 3025, 3030, 3037, 3062, 3062, 3065, 3067, 3072, 3077, 3086, 3096, 3131, 3143, 3177, 3527
Zero-point energy: 777 kJ/mol
Entropy at 298.15 K (vibrations below 60 cm^-1 counted as 60): 472.6 J/(mol K)
Rotational constants (GHz): 0.833, 0.710, 0.497

## CN(C)c1cc(Cl)on1, C5H7ClN2O

16
CN(C)c1cc(Cl)on1 C5H7ClN2O
N -1.694 -0.020 -0.563
H 0.423 -1.419 -1.956
H 2.120 0.306 -0.669
C -1.834 1.852 0.611
H -0.708 -2.234 -0.870
C -0.600 1.370 0.872
H 1.029 -2.577 -0.748
C -0.572 0.163 0.105
H 2.460 -1.103 0.352
C 1.789 -0.260 0.208
O -2.519 1.070 -0.219
Cl -2.622 3.246 1.159
H 0.145 1.799 1.512
C 0.287 -1.805 -0.940
N 0.437 -0.766 0.062
H 1.859 0.379 1.085

Vibrational wavenumbers, cm⁻¹: 66, 120, 164, 190, 211, 247, 325, 357, 397, 469, 544, 627, 653, 710, 771, 929, 939, 987, 1030, 1086, 1120, 1130, 1178, 1240, 1283, 1318, 1451, 1467, 1474, 1492, 1502, 1509, 1512, 1568, 1634, 2996, 3006, 3102, 3104, 3146, 3157, 3300
Zero-point energy: 320 kJ/mol
Entropy at 298.15 K (vibrations below 60 cm^-1 counted as 60): 389.5 J/(mol K)
Rotational constants (GHz): 4.060, 0.737, 0.633